Enthalpies of isomers of C5H13N3O (calculated, isolated molecules, 298.15 K, ±1.7 kJ/mol)

| isomer | ΔH relative to the lowest isomer listed (kJ/mol) |
| --- | --- |
| CNC(=O)[C@@H](N)N(C)C | 55 |
| C[C@@H](N)C(=O)NCCN | 14 |
| CCCNC(=O)C(N)N | 0 |